## Acidities, computed (isolated molecules, 298.15 K, from a machine-learned potential, ±2 kJ/mol)

### C=CCC=NOC(=O)CC#CC

ion formed,atom,deprotonation enthalpy (kJ/mol)
C=CCC=NOC(=O)[CH-]C#CC,C,1466

### CC(=O)OC1CCC(C(N)=O)CC1

ion formed,atom,deprotonation enthalpy (kJ/mol)
CC(=O)OC1CCC(C([NH-])=O)CC1,N,1485
[CH2-]C(=O)OC1CCC(C(N)=O)CC1,C,1531
CC(=O)OC1CC[C-](C(N)=O)CC1,C,1550